# Effects of one substituent, calculated (isolated molecules, 298.15 K, from a machine-learned potential, ±2 kJ/mol)

## Bond dissociation enthalpy

substituent,molecule,product,bond dissociation enthalpy (kJ/mol)
formyl,COCOCC=O,CO[CH]OCC=O + [H],404
dimethylamino,COCOCN(C)C,CO[CH]OCN(C)C + [H],406
methyl,CCOCOC,CCO[CH]OC + [H],406
H,COCOC,CO[CH]OC + [H],406
cyclopropyl,COCOCC1CC1,CO[CH]OCC1CC1 + [H],406
acetyl,COCOCC(C)=O,CO[CH]OCC(C)=O + [H],407
4-nitrophenyl,COCOCc1ccc([N+](=O)[O-])cc1,CO[CH]OCc1ccc([N+](=O)[O-])cc1 + [H],407
phenyl,COCOCc1ccccc1,CO[CH]OCc1ccccc1 + [H],407
fluoromethyl,COCOCCF,CO[CH]OCCF + [H],407
4-aminophenyl,COCOCc1ccc(N)cc1,CO[CH]OCc1ccc(N)cc1 + [H],408
oxiranyl,COCOCC1CO1,CO[CH]OCC1CO1 + [H],408
2-thienyl,COCOCc1cccs1,CO[CH]OCc1cccs1 + [H],409
methoxymethyl,COCCOCOC,CO[CH]OCCOC + [H],409
4-methylphenyl,COCOCc1ccc(C)cc1,CO[CH]OCc1ccc(C)cc1 + [H],409
hydroxymethyl,COCOCCO,CO[CH]OCCO + [H],410
carboxymethyl,COCOCCC(=O)O,CO[CH]OCCC(=O)O + [H],411
2-furyl,COCOCc1ccco1,CO[CH]OCc1ccco1 + [H],412
methylsulfinyl,COCOCS(C)=O,CO[CH]OCS(C)=O + [H],412
methylthio,COCOCSC,CO[CH]OCSC + [H],414
methoxy,COCOCOC,CO[CH]OCOC + [H],414

## Deprotonation enthalpy

substituent,molecule,product,deprotonation enthalpy (kJ/mol)
methylsulfonyl,CS(=O)(=O)CNS(=O)(=O)CC(N)=O,CS(=O)(=O)CNS(=O)(=O)[CH-]C(N)=O,1393
carboxy,NC(=O)CS(=O)(=O)NCC(=O)O,NC(=O)[CH-]S(=O)(=O)NCC(=O)O,1395
cyano,N#CCNS(=O)(=O)CC(N)=O,N#CCNS(=O)(=O)[CH-]C(N)=O,1403
carbamoyl,NC(=O)CNS(=O)(=O)CC(N)=O,NC(=O)[CH-]S(=O)(=O)NCC(N)=O,1412
acetamido,CC(=O)NCNS(=O)(=O)CC(N)=O,CC(=O)NCNS(=O)(=O)[CH-]C(N)=O,1418
chloro,NC(=O)CS(=O)(=O)NCCl,NC(=O)[CH-]S(=O)(=O)NCCl,1426
mercapto,NC(=O)CS(=O)(=O)NCS,NC(=O)[CH-]S(=O)(=O)NCS,1427
hydroxy,NC(=O)CS(=O)(=O)NCO,NC(=O)[CH-]S(=O)(=O)NCO,1427
acetyl,CC(=O)CNS(=O)(=O)CC(N)=O,CC(=O)CNS(=O)(=O)[CH-]C(N)=O,1429
fluoro,NC(=O)CS(=O)(=O)NCF,NC(=O)[CH-]S(=O)(=O)NCF,1432
methoxycarbonyl,COC(=O)CNS(=O)(=O)CC(N)=O,COC(=O)CNS(=O)(=O)[CH-]C(N)=O,1432
benzyl,NC(=O)CS(=O)(=O)NCCc1ccccc1,NC(=O)[CH-]S(=O)(=O)NCCc1ccccc1,1433
tert-butyl,CC(C)(C)CNS(=O)(=O)CC(N)=O,CC(C)(C)CNS(=O)(=O)[CH-]C(N)=O,1435
amino,NCNS(=O)(=O)CC(N)=O,NCNS(=O)(=O)[CH-]C(N)=O,1435
dimethylamino,CN(C)CNS(=O)(=O)CC(N)=O,CN(C)CNS(=O)(=O)[CH-]C(N)=O,1436
methyl,CCNS(=O)(=O)CC(N)=O,CCNS(=O)(=O)[CH-]C(N)=O,1437
isopropyl,CC(C)CNS(=O)(=O)CC(N)=O,CC(C)CNS(=O)(=O)[CH-]C(N)=O,1440
ethyl,CCCNS(=O)(=O)CC(N)=O,CCCNS(=O)(=O)[CH-]C(N)=O,1443
H,CNS(=O)(=O)CC(N)=O,CNS(=O)(=O)[CH-]C(N)=O,1446
methoxy,COCNS(=O)(=O)CC(N)=O,COCNS(=O)(=O)[CH-]C(N)=O,1462